**Bond dissociation enthalpy by substituent, computed (gas phase, 298.15 K, from a machine-learned potential, ±1.9 kJ/mol)**

substituent,molecule,product,bond dissociation enthalpy (kJ/mol)
methylsulfonyl,COC(C)(C)CS(C)(=O)=O,CO[C](C)CS(C)(=O)=O + [CH3],343.0
methylthio,COC(C)(C)CSC,CO[C](C)CSC + [CH3],348.6
mercapto,COC(C)(C)CS,CO[C](C)CS + [CH3],349.9
dimethylamino,COC(C)(C)CN(C)C,CO[C](C)CN(C)C + [CH3],351.2
acetyl,COC(C)(C)CC(C)=O,CO[C](C)CC(C)=O + [CH3],351.4
fluoro,COC(C)(C)CF,CO[C](C)CF + [CH3],354.6
benzyl,COC(C)(C)CCc1ccccc1,CO[C](C)CCc1ccccc1 + [CH3],355.8
hydroxymethyl,COC(C)(C)CCO,CO[C](C)CCO + [CH3],357.3
H,COC(C)(C)C,CO[C](C)C + [CH3],357.3
methyl,CCC(C)(C)OC,CC[C](C)OC + [CH3],357.9
amino,COC(C)(C)CN,CO[C](C)CN + [CH3],359.7
hydroxy,COC(C)(C)CO,CO[C](C)CO + [CH3],363.3